Enthalpies of isomers, calculated (isolated molecules, 298.15 K):

**C8H16O (±0.8 kJ/mol)**

isomer	ΔH relative to the lowest isomer listed (kJ/mol)
CO[C@@H]1CC[C@@H](C)CC1	0
CO[C@@H]1CC[C@H](C)CC1	7

**C13H14N2O4S (±4 kJ/mol)**

isomer	ΔH relative to the lowest isomer listed (kJ/mol)
COC(=O)c1ccc(CN)c2c(S(N)(=O)=O)cccc12	0
O=S(=O)(c1cccc(O)n1)[C@H]1CCCCc2ncoc21	30
CCOc1cccc(C(N)=O)c1S(=O)(=O)c1cc[nH]c1	43
O=S(=O)(N[C@H]1Cc2occc2[C@@H]2CC[C@@H]21)c1cocn1	184

**C8H14F2N2O2 (±3 kJ/mol)**

isomer	ΔH relative to the lowest isomer listed (kJ/mol)
NC[C@H]1CCN(C(F)F)C[C@@H]1C(=O)O	0
CC(=O)[C@H]1CO[C@]1(N)N(C)CC(F)F	164
O=[N+]([O-])[C@H]1CCCC[C@@H]1NCC(F)F	297

**C8H9F3O3 (±1 kJ/mol)**

isomer	ΔH relative to the lowest isomer listed (kJ/mol)
C=C[C@H](OC/C=C/C(F)(F)F)C(=O)O	0
C=C[C@H](OC/C=C\C(F)(F)F)C(=O)O	14

**C10H13NO (±0.9 kJ/mol)**

isomer	ΔH relative to the lowest isomer listed (kJ/mol)
COC[C@H]1C[C@@H]1c1ccncc1	0
COC[C@H]1C[C@H]1c1ccncc1	3

**C4H5BrO2S (±0.8 kJ/mol)**

isomer	ΔH relative to the lowest isomer listed (kJ/mol)
O=C(/C=C\S)OCBr	0
O=C(/C=C/S)OCBr	6

**C11H12O4 (±3 kJ/mol)**

isomer	ΔH relative to the lowest isomer listed (kJ/mol)
CC(=O)OCOC(=O)c1cccc(C)c1	0
CCOC(=O)c1cccc(OC(C)=O)c1	13
COC(=O)COC(=O)c1cccc(C)c1	27
COc1cccc(C(=O)OCC(C)=O)c1	94

**C8H14FNO (±2 kJ/mol)**

isomer	ΔH relative to the lowest isomer listed (kJ/mol)
N=C(CCF)OCC1CCC1	0
C=CCC/C(=N\CCF)OC	14
C=C[C@H](CF)OC/C=C/CN	79